Heats of reaction (computed, isolated molecules, 298.15 K, machine-learned potential, ±0.6 kcal/mol):

reaction: type, reaction enthalpy (kcal/mol), ΔG (kcal/mol)
- C=COCCC#N + ClCl ⇌ C=COCC(Cl)C#N + Cl: chlorination of a saturated carbon, -22.4, -22.0
- C=COCCC#N + ClCl ⇌ C=COC(Cl)CC#N + Cl: chlorination of a saturated carbon, -29.5, -28.7
- C=COCCC#N + Cl ⇌ CC(Cl)OCCC#N: addition of hydrogen chloride to the C=C bond, -17.4, -6.8
- C=COCCC#N + Cl ⇌ N#CCCOCCCl: addition of hydrogen chloride to the C=C bond, -10.1, -0.2
- C=COCCC#N + O ⇌ N#CCCOCCO: addition of water to the C=C bond, -5.9, 5.1
- C=COCCC#N + C ⇌ C#N + C=COCCC: exchange of groups with methane, 8.5, 8.3
- C=COCCC#N + Br ⇌ N#CCCOCCBr: addition of hydrogen bromide to the C=C bond, -12.1, -2.0
- C=COCCC#N + C=CC=C ⇌ N#CCCOC1CC=CCC1: Diels-Alder reaction with 1,3-butadiene, -37.8, -23.6
- CCCC(C)F + C ⇌ CC(C)F + CCC: exchange of groups with methane, 2.5, 1.1
- CCCC(C)F + ClCl ⇌ CCCC(C)(F)Cl + Cl: chlorination of a saturated carbon, -32.6, -31.7
- CCCC(C)F + ClCl ⇌ CC(F)CC(C)Cl + Cl: chlorination of a saturated carbon, -32.1, -31.3
- COc1cc(F)ccn1 + O[N+](=O)[O-] ⇌ COc1cc(F)cc([N+](=O)[O-])n1 + O: nitration of the aromatic ring with nitric acid, -28.0, -26.7
- COc1cc(F)ccn1 + O[N+](=O)[O-] ⇌ COc1cc(F)c([N+](=O)[O-])cn1 + O: nitration of the aromatic ring with nitric acid, -22.3, -21.0
- COc1cc(F)ccn1 + ClCl ⇌ COc1nccc(F)c1Cl + Cl: chlorination of the aromatic ring, -24.5, -24.0
- COc1cc(F)ccn1 + ClCl ⇌ Fc1ccnc(OCCl)c1 + Cl: chlorination of a saturated carbon, -29.1, -28.5
- COc1cc(F)ccn1 + ClCl ⇌ COc1cc(F)c(Cl)cn1 + Cl: chlorination of the aromatic ring, -25.4, -24.9
- Nc1ccncc1CO + C ⇌ CO + Cc1cnccc1N: exchange of groups with methane, 6.8, 4.4
- Nc1ccncc1CO + ClCl ⇌ Nc1ccncc1C(O)Cl + Cl: chlorination of a saturated carbon, -31.9, -31.0
- Nc1ccncc1CO + ClCl ⇌ Nc1ccnc(Cl)c1CO + Cl: chlorination of the aromatic ring, -30.4, -29.9
- Nc1ccncc1CO ⇌ Nc1ccncc1C=O + [H][H]: loss of hydrogen from the alcohol, 11.8, 2.9
- Nc1ccncc1CO + O[N+](=O)[O-] ⇌ Nc1cc([N+](=O)[O-])ncc1CO + O: nitration of the aromatic ring with nitric acid, -29.6, -28.3
- Nc1ccncc1CO + O[N+](=O)[O-] ⇌ Nc1ccnc([N+](=O)[O-])c1CO + O: nitration of the aromatic ring with nitric acid, -28.1, -27.0
- Nc1ccncc1CO + ClCl ⇌ Nc1c(Cl)cncc1CO + Cl: chlorination of the aromatic ring, -29.9, -29.4
- CC1CCCC(C)O1 + ClCl ⇌ CC1CC(Cl)CC(C)O1 + Cl: chlorination of a saturated carbon, -31.9, -31.4
- CC1CCCC(C)O1 + ClCl ⇌ CC1CCCC(CCl)O1 + Cl: chlorination of a saturated carbon, -27.9, -27.5
- CC(C)(F)CS(C)(=O)=O + ClCl ⇌ CC(F)(CCl)CS(C)(=O)=O + Cl: chlorination of a saturated carbon, -26.6, -25.9
- CC(C)(F)CS(C)(=O)=O + C ⇌ CC + CC(F)CS(C)(=O)=O: exchange of groups with methane, 6.1, 4.7
- CC(C)(F)CS(C)(=O)=O + ClCl ⇌ CC(C)(F)C(Cl)S(C)(=O)=O + Cl: chlorination of a saturated carbon, -22.7, -22.1